Distorted molecules, computed positions (bohr) and forces (hartree/bohr, ±0.00018). Atoms in the order of the SMILES, hydrogens last

## CC(=O)C/C=C\[C@@H]1C[C@@H]1C(F)F

Energy above the relaxed shape: 0.0137 hartree

{"atoms": ["C", "C", "O", "C", "C", "C", "C", "C", "C", "C", "F", "F", "H", "H", "H", "H", "H", "H", "H", "H", "H", "H", "H", "H"],
 "positions": [[1.31, 2.192, -5.761], [-0.646, 0.665, -4.453], [-2.931, 0.943, -4.786], [0.403, -1.552, -2.774], [-1.692, -2.625, -1.116], [-1.552, -2.887, 1.398], [0.651, -2.069, 2.99], [0.156, -1.127, 5.64], [1.129, 0.702, 3.562], [-0.627, 2.688, 2.598], [0.311, 3.541, 0.321], [-0.605, 4.724, 4.197], [0.405, 3.5, -7.165], [2.709, 1.064, -6.651], [2.276, 3.324, -4.374], [1.174, -2.914, -4.019], [1.936, -0.704, -1.649], [-3.33, -3.333, -2.118], [-3.218, -3.771, 2.357], [2.3, -3.099, 2.75], [1.373, -1.595, 7.07], [-1.874, -0.852, 6.144], [3.079, 1.336, 3.74], [-2.525, 2.069, 2.236]],
 "forces": [[-0.0215, 0.0315, -0.0117], [-0.0283, -0.0276, -0.0011], [0.0327, 0.0, 0.0072], [-0.0267, 0.0415, 0.0204], [0.0174, -0.0041, -0.0069], [-0.0141, -0.0035, 0.003], [-0.0345, 0.0204, 0.0076], [-0.0409, 0.027, -0.0498], [-0.0088, -0.0126, 0.0185], [0.0238, 0.004, -0.0002], [-0.0028, 0.0021, 0.003], [-0.0044, -0.007, -0.007], [0.0088, -0.0142, 0.0134], [0.0111, -0.0139, -0.009], [0.0045, 0.006, 0.0072], [0.0084, -0.0166, -0.0135], [-0.0039, -0.0078, -0.0025], [-0.0005, 0.0026, 0.0016], [0.0186, 0.0095, -0.0063], [0.0283, -0.0197, -0.0041], [0.0264, -0.0099, 0.0323], [0.0211, -0.0048, -0.0032], [-0.0051, -0.0017, -0.0024], [-0.0096, -0.001, 0.0035]]}

Bond to hydrogen, length, relaxed length, force on H away from its neighbour:
C1–H13 2.122 2.051 -0.0214
C1–H14 2.005 2.061 0.0196
C1–H15 2.034 2.060 0.0104
C4–H16 2.000 2.072 0.0229
C4–H17 2.082 2.059 -0.0074
C5–H18 2.047 2.044 -0.0013
C6–H19 2.116 2.049 -0.0215
C7–H20 1.959 2.046 0.0347
C8–H21 1.935 2.037 0.0429
C8–H22 2.110 2.045 -0.0217
C9–H23 2.058 2.043 -0.0056
C10–H24 2.029 2.059 0.0087

## CS[C@@H]1CC[C@H](Cc2ccccc2)C1=O

Energy above the relaxed shape: 0.0171 hartree

{"atoms": ["C", "S", "C", "C", "C", "C", "C", "C", "C", "C", "C", "C", "C", "C", "O", "H", "H", "H", "H", "H", "H", "H", "H", "H", "H", "H", "H", "H", "H", "H", "H"],
 "positions": [[-2.825, 1.663, 4.649], [-3.481, -0.712, 2.211], [-4.262, 1.36, -0.366], [-4.806, -0.395, -2.716], [-2.131, -1.045, -3.662], [-0.62, 1.321, -3.412], [2.245, 1.197, -3.072], [3.101, -0.247, -0.825], [3.448, -2.855, -0.869], [4.129, -4.196, 1.289], [4.47, -3.037, 3.556], [4.072, -0.395, 3.702], [3.461, 0.913, 1.531], [-1.833, 2.747, -1.151], [-1.213, 4.665, -0.17], [-1.344, 2.905, 4.027], [-2.197, 0.595, 6.291], [-4.511, 2.757, 5.032], [-5.856, 2.619, 0.074], [-5.76, 0.636, -4.108], [-5.912, -2.034, -2.157], [-1.307, -2.485, -2.515], [-2.112, -1.772, -5.584], [-0.991, 2.58, -4.992], [3.039, 3.111, -2.971], [3.055, 0.271, -4.809], [3.29, -3.804, -2.702], [4.355, -6.224, 1.099], [4.884, -4.056, 5.204], [4.343, 0.593, 5.449], [3.089, 3.095, 1.666]],
 "forces": [[-0.0024, -0.0148, -0.0068], [0.0019, 0.0098, 0.0123], [-0.0064, -0.0132, -0.0281], [0.0261, -0.0031, 0.036], [-0.0084, -0.0097, -0.0094], [0.0065, 0.0307, 0.0226], [0.0151, -0.0085, -0.0265], [0.0014, -0.0121, 0.0218], [0.0029, 0.0038, -0.0161], [-0.0024, -0.0209, -0.022], [-0.0122, 0.0397, 0.0016], [0.0083, -0.0199, -0.0083], [-0.0153, 0.0578, -0.0009], [-0.0353, -0.0323, -0.0119], [0.023, 0.0301, 0.0081], [0.0066, 0.0038, -0.0025], [-0.0024, 0.0024, 0.0008], [-0.0028, -0.0008, 0.003], [0.0085, -0.0022, 0.0017], [-0.0179, 0.0165, -0.0203], [-0.0001, -0.001, -0.0027], [0.0041, -0.0114, 0.0112], [-0.0026, 0.001, -0.0027], [-0.0015, 0.0024, -0.0058], [-0.0058, -0.0033, -0.002], [-0.0058, 0.0098, 0.0144], [-0.0011, -0.0006, 0.0087], [0.0013, 0.0016, 0.0025], [0.0076, -0.0135, 0.0187], [-0.0006, 0.0028, 0.0056], [0.0097, -0.0448, -0.0028]]}

Bond to hydrogen, length, relaxed length, force on H away from its neighbour:
C1–H16 2.030 2.054 0.0079
C1–H17 2.057 2.055 -0.0013
C1–H18 2.046 2.055 0.0024
C3–H19 2.078 2.057 -0.0075
C4–H20 1.978 2.064 0.0315
C4–H21 2.055 2.057 0.0001
C5–H22 2.017 2.058 0.0162
C5–H23 2.055 2.057 0.0021
C6–H24 2.054 2.071 0.0062
C7–H25 2.075 2.061 -0.0054
C7–H26 2.129 2.062 -0.0182
C9–H27 2.070 2.047 -0.0073
C10–H28 2.049 2.043 -0.0017
C11–H29 1.981 2.045 0.0241
C12–H30 2.025 2.045 0.0061
C13–H31 2.218 2.045 -0.0459

## CS/C=C/C=C/C=C\[Si](C)(C)C

Energy above the relaxed shape: 0.2980 hartree

{"atoms": ["C", "S", "C", "C", "C", "C", "C", "C", "Si", "C", "C", "C", "H", "H", "H", "H", "H", "H", "H", "H", "H", "H", "H", "H", "H", "H", "H", "H", "H", "H"],
 "positions": [[-11.543, -0.821, -4.138], [-8.782, 1.442, -4.324], [-7.329, -0.334, -1.662], [-4.557, 0.154, -1.36], [-3.455, -0.36, 0.722], [-0.524, -0.257, 0.743], [0.492, -1.446, 3.056], [2.973, -1.24, 3.682], [5.456, 0.047, 1.252], [8.861, 0.038, 2.824], [4.81, 3.761, 0.802], [5.71, -1.435, -1.592], [-12.584, -0.898, -2.372], [-13.03, -0.261, -5.881], [-10.912, -2.824, -4.789], [-8.376, -0.975, -0.302], [-3.617, 1.027, -2.942], [-4.874, -1.431, 2.225], [0.316, 0.354, -0.586], [-0.702, -1.647, 4.735], [3.739, -1.567, 5.336], [8.454, 1.211, 4.6], [10.048, 0.961, 2.051], [8.814, -1.933, 3.465], [5.05, 4.926, 2.728], [6.188, 5.179, -0.65], [2.893, 3.876, -0.327], [7.098, -0.471, -2.771], [5.909, -3.512, -1.327], [3.925, -1.584, -2.517]],
 "forces": [[-0.0223, -0.0087, -0.0888], [-0.0187, -0.0585, 0.0471], [0.1344, 0.0946, -0.1101], [-0.1494, 0.0189, -0.1073], [0.1119, -0.0597, 0.1113], [-0.2186, -0.1253, 0.2368], [0.0168, 0.0485, 0.0029], [0.0018, 0.0253, -0.1205], [0.0242, 0.082, 0.0894], [-0.2289, -0.0979, 0.1374], [0.0132, 0.0364, -0.0294], [-0.0071, -0.0555, -0.0553], [0.0059, 0.0063, 0.0017], [0.0379, -0.0099, 0.051], [-0.0061, 0.0364, 0.0182], [-0.0622, -0.038, 0.0764], [0.0021, 0.0002, -0.0036], [0.0539, 0.0308, -0.0283], [0.1141, 0.0819, -0.1771], [-0.0107, -0.011, -0.016], [0.0262, -0.0236, 0.0882], [0.0037, -0.0179, -0.0161], [0.1677, 0.0979, -0.1141], [0.0295, 0.0048, -0.0055], [-0.0208, -0.0287, -0.0421], [-0.0312, -0.0528, 0.0387], [0.0293, 0.009, 0.0351], [-0.0001, -0.0109, -0.002], [0.0199, 0.0121, -0.0014], [-0.0165, 0.013, -0.0164]]}

Bond to hydrogen, length, relaxed length, force on H away from its neighbour:
C1–H13 2.051 2.055 -0.0018
C1–H14 2.359 2.055 -0.0639
C1–H15 2.199 2.052 -0.0403
C3–H16 1.832 2.052 0.1056
C4–H17 2.037 2.049 0.0039
C5–H18 2.328 2.052 -0.0653
C6–H19 1.687 2.051 0.2260
C7–H20 2.070 2.054 -0.0057
C8–H21 1.852 2.054 0.0938
C10–H22 2.167 2.059 -0.0236
C10–H23 1.691 2.063 0.2234
C10–H24 2.073 2.062 -0.0069
C11–H25 2.264 2.061 -0.0528
C11–H26 2.453 2.063 -0.0710
C11–H27 2.228 2.060 -0.0425
C12–H28 2.061 2.063 -0.0040
C12–H29 2.103 2.061 -0.0102
C12–H30 2.016 2.061 0.0212

## CC(C)[C@@H]1COC(=O)[C@H]1CC#N

Energy above the relaxed shape: 0.0460 hartree

{"atoms": ["C", "C", "C", "C", "C", "O", "C", "O", "C", "C", "C", "N", "H", "H", "H", "H", "H", "H", "H", "H", "H", "H", "H", "H", "H"],
 "positions": [[-2.037, -0.88, 3.284], [0.627, -0.588, 2.572], [2.263, -2.652, 3.448], [0.814, -0.305, -0.314], [3.549, 0.294, -1.054], [3.36, 1.795, -3.381], [1.052, 2.874, -3.648], [0.596, 4.179, -5.415], [-0.61, 1.951, -1.596], [-3.362, 1.573, -2.582], [-3.354, -0.742, -3.926], [-3.521, -2.721, -5.044], [-2.155, -1.209, 5.283], [-3.036, -2.481, 2.308], [-3.263, 0.777, 2.844], [1.186, 1.191, 3.414], [1.594, -4.475, 2.595], [4.175, -2.344, 3.114], [1.985, -2.797, 5.405], [0.402, -2.009, -1.43], [4.597, -1.179, -1.369], [4.562, 1.599, 0.337], [-0.642, 3.51, -0.138], [-3.802, 3.054, -3.69], [-4.649, 1.453, -0.882]],
 "forces": [[-0.0525, -0.0131, -0.0043], [-0.0101, 0.0243, -0.0448], [-0.0313, -0.0364, -0.0091], [0.0147, 0.0169, -0.0178], [-0.0505, 0.1233, 0.0194], [0.0099, -0.0081, 0.0068], [0.0293, -0.0257, -0.0051], [-0.0116, 0.0137, -0.0066], [-0.0155, 0.0136, 0.0453], [0.0294, -0.0348, 0.0812], [-0.0261, -0.1067, -0.0658], [0.0113, 0.081, 0.0468], [-0.0061, -0.002, 0.0117], [0.0135, 0.0088, 0.0086], [0.0144, -0.0071, 0.0049], [0.0104, 0.0074, -0.0003], [0.011, 0.0141, 0.0061], [0.0343, 0.0028, -0.0094], [0.0007, -0.0074, 0.0313], [-0.0082, -0.0025, 0.0126], [0.0592, -0.0837, -0.0228], [-0.0156, -0.0191, -0.0124], [-0.0023, -0.0112, -0.0137], [-0.0186, 0.0515, -0.0394], [0.0104, 0.0005, -0.0232]]}

Bond to hydrogen, length, relaxed length, force on H away from its neighbour:
C1–H13 2.029 2.060 0.0122
C1–H14 2.125 2.063 -0.0169
C1–H15 2.108 2.058 -0.0150
C2–H16 2.046 2.071 0.0092
C3–H17 2.121 2.063 -0.0180
C3–H18 1.965 2.060 0.0354
C3–H19 1.982 2.056 0.0313
C4–H20 2.078 2.069 -0.0031
C5–H21 1.835 2.050 0.1049
C5–H22 2.160 2.063 -0.0268
C9–H23 2.135 2.069 -0.0175
C10–H24 1.901 2.061 0.0674
C10–H25 2.136 2.054 -0.0248